Bonds broken and formed (computed, isolated molecules, 298.15 K, bond dissociation enthalpies in kJ/mol, ±2 kJ/mol)

CSc1cc(C(C)C)ccn1 + hydrogen chloride (Cl) → CC(C)c1ccnc(SCCl)c1 + hydrogen ([H][H]); broken C-H in CSc1cc(C(C)C)ccn1 396, Cl-H in hydrogen chloride (Cl) 431; formed C-Cl in CC(C)c1ccnc(SCCl)c1 316, H-H in hydrogen ([H][H]) 435; ΔH 827 - 751 = 76 kJ/mol

N#CCC(=O)NCO + chlorine (ClCl) → hydrogen chloride (Cl) + N#CC(Cl)C(=O)NCO; broken H-C in N#CCC(=O)NCO 383, Cl-Cl in chlorine (ClCl) 242; formed H-Cl in hydrogen chloride (Cl) 431, C-Cl in N#CC(Cl)C(=O)NCO 276; ΔH 625 - 707 = -82 kJ/mol

CCC(=O)Oc1ccccc1 + hydrogen chloride (Cl) → chloromethane (CCl) + phenyl acetate (CC(=O)Oc1ccccc1); broken C-C in CCC(=O)Oc1ccccc1 363, Cl-H in hydrogen chloride (Cl) 431; formed C-Cl in chloromethane (CCl) 350, C-H in phenyl acetate (CC(=O)Oc1ccccc1) 412; ΔH 794 - 762 = 32 kJ/mol

CC(C)(N)CCl + water (O) → methanol (CO) + CC(N)CCl; broken C-C in CC(C)(N)CCl 334, O-H in water (O) 496; formed C-O in methanol (CO) 384, C-H in CC(N)CCl 371; ΔH 830 - 755 = 75 kJ/mol

CC(C)(C)c1ccc(C(=O)Oc2cccc3c2CCCC3)c(Br)c1 + water (O) → Oc1cccc2c1CCCC2 + CC(C)(C)c1ccc(C(=O)O)c(Br)c1; broken C-O in CC(C)(C)c1ccc(C(=O)Oc2cccc3c2CCCC3)c(Br)c1 416, O-H in water (O) 496; formed C-O in Oc1cccc2c1CCCC2 466, O-H in CC(C)(C)c1ccc(C(=O)O)c(Br)c1 447; ΔH 912 - 913 = -1 kJ/mol